Molecules relaxed and distorted: calculated positions (bohr); atoms in the order of the SMILES, hydrogens last

COCC[C@H](F)c1ccccc1:

Relaxed:
atom x y z
C1 5.672 1.039 -2.441
O2 3.643 -0.660 -2.727
C3 1.381 0.620 -3.346
C4 -0.724 -1.300 -3.545
C5 -1.066 -2.830 -1.138
F6 -3.054 -4.511 -1.569
C7 -1.658 -1.233 1.130
C8 -4.110 -0.372 1.558
C9 -4.622 1.187 3.609
C10 -2.687 1.914 5.233
C11 -0.239 1.059 4.813
C12 0.271 -0.516 2.772
H13 7.336 -0.061 -1.967
H14 5.293 2.399 -0.930
H15 6.023 2.082 -4.192
H16 0.951 2.022 -1.882
H17 1.603 1.626 -5.144
H18 -2.492 -0.319 -3.953
H19 -0.339 -2.604 -5.092
H20 0.613 -3.965 -0.779
H21 -5.614 -0.956 0.306
H22 -6.531 1.832 3.942
H23 -3.088 3.129 6.827
H24 1.270 1.605 6.077
H25 2.172 -1.192 2.437

0.1881 hartree higher:
atom x y z
C1 5.585 0.965 -2.660
O2 3.723 -0.769 -2.652
C3 1.373 0.511 -3.209
C4 -0.677 -1.380 -3.452
C5 -1.310 -2.876 -1.093
F6 -2.909 -4.432 -1.524
C7 -1.449 -1.209 1.074
C8 -4.212 -0.080 1.669
C9 -4.708 1.187 3.668
C10 -2.835 1.960 5.120
C11 -0.232 1.379 4.919
C12 0.014 -0.429 2.973
H13 7.338 -0.161 -1.920
H14 5.270 2.275 -0.797
H15 6.095 1.945 -4.435
H16 0.900 2.051 -1.854
H17 1.516 1.663 -5.294
H18 -2.435 -0.427 -4.145
H19 -0.263 -2.732 -4.958
H20 0.555 -4.047 -0.725
H21 -5.747 -0.849 0.227
H22 -6.559 1.731 3.877
H23 -3.314 3.111 6.803
H24 1.351 1.500 5.864
H25 2.143 -1.298 2.511

FC(F)/C=C/C=C\c1ccco1:

0.0359 hartree higher:
atom x y z
F1 -7.403 -1.413 -4.300
C2 -5.097 -0.275 -4.680
F3 -4.918 -0.043 -7.176
C4 -3.174 -2.005 -3.729
C5 -1.418 -1.187 -1.938
C6 0.662 -2.771 -0.905
C7 2.425 -2.134 0.760
C8 2.533 0.046 2.445
C9 4.288 0.704 4.141
C10 3.688 3.300 5.127
C11 1.595 3.994 3.602
O12 0.976 2.062 2.092
H13 -5.104 1.541 -3.702
H14 -2.806 -3.749 -4.604
H15 -1.777 0.655 -1.036
H16 0.859 -4.491 -1.845
H17 3.767 -3.526 1.390
H18 5.792 -0.591 4.775
H19 4.531 4.264 6.457
H20 0.322 5.682 3.657

Relaxed:
atom x y z
F1 -7.356 -1.540 -4.317
C2 -5.100 -0.341 -4.645
F3 -4.880 0.084 -7.176
C4 -2.994 -1.948 -3.736
C5 -1.418 -1.170 -1.915
C6 0.650 -2.718 -1.009
C7 2.344 -2.128 0.805
C8 2.568 0.129 2.307
C9 4.280 0.725 4.145
C10 3.643 3.192 5.026
C11 1.597 3.917 3.669
O12 0.910 2.084 2.005
H13 -5.202 1.483 -3.698
H14 -2.808 -3.783 -4.628
H15 -1.681 0.677 -1.083
H16 0.846 -4.552 -1.897
H17 3.776 -3.518 1.248
H18 5.802 -0.465 4.773
H19 4.575 4.276 6.470
H20 0.455 5.597 3.657